# Proton affinities of O=[N+]([O-])COc1cccc(F)c1 (calculated, isolated molecules, 298.15 K, from a machine-learned potential, ±0.5 kcal/mol)

{"ion_formed": "O=[N+]([O-])C[OH+]c1cccc(F)c1", "atom": "O", "proton_affinity_kcal_per_mol": 174.3}